**Interaction energies, calculated (gas phase, molecules kept rigid in the shapes that they have in contact, zero with the same shapes far apart, ±0.1 kcal/mol)**

CC(=O)SCO and F, O···H:

| distance (Å) | energy (kcal/mol) |
| --- | --- |
| 1.29 | -1.0 |
| 1.49 | -8.0 |
| 1.69 | -9.4 |
| 1.89 | -8.7 |
| 2.09 | -7.4 |
| 2.39 | -5.5 |
| 2.69 | -4.0 |
| 3.19 | -2.4 |
| 3.69 | -1.5 |
| 4.69 | -0.7 |
| 5.69 | -0.4 |
| 7.69 | -0.1 |

O=C1OC[C@@H]1Cl and C=O, C···O:

| distance (Å) | energy (kcal/mol) |
| --- | --- |
| 2.47 | -3.8 |
| 2.67 | -6.3 |
| 2.87 | -6.9 |
| 3.07 | -6.6 |
| 3.27 | -5.9 |
| 3.57 | -4.7 |
| 3.87 | -3.7 |
| 4.37 | -2.5 |
| 4.87 | -1.7 |
| 5.87 | -0.9 |
| 6.87 | -0.5 |
| 8.87 | -0.2 |

CN(C)C[SiH3] and Nc1ccccc1, N···H:

| distance (Å) | energy (kcal/mol) |
| --- | --- |
| 1.69 | -3.5 |
| 1.89 | -6.6 |
| 2.09 | -7.3 |
| 2.29 | -6.9 |
| 2.49 | -6.1 |
| 2.79 | -4.7 |
| 3.09 | -3.6 |
| 3.59 | -2.2 |
| 4.09 | -1.3 |
| 5.09 | -0.6 |
| 6.09 | -0.3 |
| 8.09 | -0.1 |

O=C(O)CBS and C1CO1, H···O:

| distance (Å) | energy (kcal/mol) |
| --- | --- |
| 1.38 | -0.7 |
| 1.58 | -6.4 |
| 1.78 | -7.6 |
| 1.98 | -7.0 |
| 2.18 | -5.9 |
| 2.48 | -4.2 |
| 2.78 | -2.9 |
| 3.28 | -1.5 |
| 3.78 | -0.9 |
| 4.78 | -0.3 |
| 5.78 | -0.1 |
| 7.78 | 0.0 |

NC(=O)O and Cc1ccccc1, H···C:

| distance (Å) | energy (kcal/mol) |
| --- | --- |
| 1.97 | -3.4 |
| 2.17 | -5.8 |
| 2.37 | -6.3 |
| 2.57 | -6.0 |
| 2.77 | -5.3 |
| 3.07 | -4.2 |
| 3.37 | -3.2 |
| 3.87 | -2.0 |
| 4.37 | -1.3 |
| 5.37 | -0.5 |
| 6.37 | -0.2 |
| 8.37 | -0.1 |

C[C@@H](O)[N+](=O)[O-] and CSC, H···S:

| distance (Å) | energy (kcal/mol) |
| --- | --- |
| 1.86 | -3.5 |
| 2.06 | -7.5 |
| 2.26 | -8.4 |
| 2.46 | -7.9 |
| 2.66 | -6.9 |
| 2.96 | -5.3 |
| 3.26 | -3.9 |
| 3.76 | -2.3 |
| 4.26 | -1.4 |
| 5.26 | -0.6 |
| 6.26 | -0.3 |
| 8.26 | -0.1 |